**Computed geometry (isolated molecules, Å, at the energy minimum)**

30
C11H16N2S
H 0.966 0.111 -0.774
H 2.430 -3.134 1.027
C -3.042 2.769 -0.131
S 0.012 -2.037 -0.291
N -0.341 0.423 0.780
C -2.170 1.990 0.618
H -3.692 3.345 -2.099
C 0.667 -0.377 0.160
H 3.246 -0.623 -0.492
C 2.955 -1.142 0.434
H -0.753 0.823 2.813
C 1.563 -2.746 -0.900
H -0.573 0.428 -1.936
H 1.831 -2.261 -1.841
C -1.232 1.156 -0.009
C -0.795 -0.001 2.100
H 3.788 -1.062 1.131
H -3.748 3.406 0.383
C -2.100 1.899 -2.147
H 1.348 -3.792 -1.115
H -2.073 1.839 -3.226
C -1.226 1.108 -1.410
N 1.793 -0.516 1.062
C -3.011 2.738 -1.520
H -0.137 -0.788 2.450
H -2.207 2.046 1.695
H 3.598 -3.044 -0.300
C 2.687 -2.602 0.111
H 2.035 0.419 1.370
H -1.820 -0.375 2.059
SMILES: CN(c1ccccc1)[C@H]1NCCCS1